# Reaction enthalpies from bond strengths (calculated, isolated molecules, 298.15 K, bond dissociation enthalpies in kcal/mol, ±0.5 kcal/mol)

CS(=O)(=O)C1COC(Cl)C1 + C -> CCl + CS(=O)(=O)C1CCOC1: ΔH 9.6 kcal/mol
  broken: Cl-C in CS(=O)(=O)C1COC(Cl)C1 82.8, C-H in C 104.7
  formed: Cl-C in CCl 83.6, C-H in CS(=O)(=O)C1CCOC1 94.3

CS(=O)(=O)OC1CCCO1 + [H][H] -> C1CCOC1 + CS(=O)(=O)O: ΔH -4.8 kcal/mol
  broken: C-O in CS(=O)(=O)OC1CCCO1 92.4, H-H in [H][H] 104.1
  formed: C-H in C1CCOC1 93.3, O-H in CS(=O)(=O)O 108.0

CSC1CC(C#N)CO1 + O -> N#CC1COC(O)C1 + CS: ΔH 3.9 kcal/mol
  broken: C-S in CSC1CC(C#N)CO1 70.5, O-H in O 118.6
  formed: C-O in N#CC1COC(O)C1 99.1, S-H in CS 86.1